## Isomers, calculated (gas phase, 298.15 K)

### C5H8BrNO2 (±0.018 eV)

isomer	ΔH relative to the lowest isomer listed (eV)
O=C[C@H]1CN(Br)CCO1	1.814
NCC(=O)/C=C\[C@H](O)Br	0.794
C=CCNC(=O)OCBr	0.364
NCCC(=O)/C=C(\O)Br	0.349
CN(CBr)C(=O)CC=O	0.214
NCC(=O)CCC(=O)Br	0.000

### C10H14O (±0.02 eV)

isomer	ΔH relative to the lowest isomer listed (eV)
C#CC[C@H]1CCC=C1COC	2.726
CC#C[C@H]1C=CCC[C@H]1CO	2.058
C=C(C)/C=C/C=C/C=C/CO	1.875
C=C[C@H]1CC[C@H](C2CC2)C1=O	1.465
CC(C)c1ccccc1CO	0.058
Cc1ccc(CCCO)cc1	0.000

### C8H12F3NO2 (±0.03 eV)

isomer	ΔH relative to the lowest isomer listed (eV)
O=CN(COC(F)(F)F)CC1CCC1	1.528
C=C(C)CC(=O)N(C)COC(F)(F)F	1.115
FC(F)(F)O[C@H]1CC[C@@H]2CNC[C@@H]2O1	1.040
FC(F)(F)O[C@H]1C[C@@H]2OCCC[C@@H]2N1	0.962
CC(=O)[C@H]1CCOC[C@H]1NC(F)(F)F	0.931
CC(=O)O[C@H]1CCC[C@H](C(F)(F)F)N1	0.000

### C7H9FO4 (±0.01 eV)

isomer	ΔH relative to the lowest isomer listed (eV)
CC(=O)OCOC(=O)/C=C\CF	0.029
CC(=O)OCOC(=O)/C=C/CF	0.000

### C7H11ClS2 (±0.009 eV)

isomer	ΔH relative to the lowest isomer listed (eV)
C=C[C@H](SC)S/C=C/CCl	0.011
C=C[C@H](SC)S/C=C\CCl	0.000

### C6H10O6S2 (±0.01 eV)

isomer	ΔH relative to the lowest isomer listed (eV)
CS(=O)(=O)[C@H]1C(=O)OC[C@H]1S(C)(=O)=O	0.269
CS(=O)(=O)[C@H]1COC(=O)[C@@H]1S(C)(=O)=O	0.000

### C2H4N2O3S (±0.008 eV)

isomer	ΔH relative to the lowest isomer listed (eV)
O=[N+]([O-])/C(CS)=N\O	0.083
O=[N+]([O-])/C(CS)=N/O	0.000

### C10H18O3 (±0.01 eV)

isomer	ΔH relative to the lowest isomer listed (eV)
CC(C)(C)/C=C\C(=O)OCCCO	0.122
CC(C)(C)/C=C/C(=O)OCCCO	0.000